Conformers (calculated, isolated molecules, atoms numbered as in the SMILES, hydrogens last, machine-learned potential, ±0.4 kJ/mol)

COC(=O)COC(=O)CC(C)=O

conformer: shape, ΔE (kJ/mol)
1: C1-O2-C3-O4 -1°; O2-C3-C5-O6 -178°; C3-C5-O6-C7 75°; C5-O6-C7-O8 3°; O6-C7-C9-C10 82°, 0.00
2: C1-O2-C3-O4 0°; O2-C3-C5-O6 178°; C3-C5-O6-C7 -73°; C5-O6-C7-O8 -7°; O6-C7-C9-C10 -178°, 3.56
3: C1-O2-C3-O4 0°; O2-C3-C5-O6 177°; C3-C5-O6-C7 -72°; C5-O6-C7-O8 -7°; O6-C7-C9-C10 165°, 6.15
4: C1-O2-C3-O4 -1°; O2-C3-C5-O6 -176°; C3-C5-O6-C7 73°; C5-O6-C7-O8 7°; O6-C7-C9-C10 -168°, 6.24

CC/C(=N/O)C1CCC1

1: C1-C2-C3-N4 111°; C3-N4-O5-H15 179°; C2-C3-C6-C7 -109°, 0.00
2: C1-C2-C3-N4 -3°; C3-N4-O5-H15 -179°; C2-C3-C6-C7 2°, 0.77
3: C1-C2-C3-N4 -101°; C3-N4-O5-H15 178°; C2-C3-C6-C7 -98°, 1.76
4: C1-C2-C3-N4 -1°; C3-N4-O5-H15 179°; C2-C3-C6-C7 -8°, 5.87
5: C1-C2-C3-N4 0°; C3-N4-O5-H15 -180°; C2-C3-C6-C7 125°, 6.66

CC/C(=N\O)C1CCC1

1: C1-C2-C3-N4 84°; C3-N4-O5-H15 179°; C2-C3-C6-C7 -177°, 0.00
2: C1-C2-C3-N4 78°; C3-N4-O5-H15 178°; C2-C3-C6-C7 -61°, 0.16
3: C1-C2-C3-N4 80°; C3-N4-O5-H15 178°; C2-C3-C6-C7 69°, 0.54
4: C1-C2-C3-N4 -83°; C3-N4-O5-H15 -179°; C2-C3-C6-C7 79°, 2.34
5: C1-C2-C3-N4 153°; C3-N4-O5-H15 -179°; C2-C3-C6-C7 -172°, 4.08

CC[C@@H](C=O)Cc1ccccc1

1: C1-C2-C3-C4 -65°; C2-C3-C4-O5 127°; C2-C3-C6-C7 61°; C3-C6-C7-C8 71°, 0.00
2: C1-C2-C3-C4 -69°; C2-C3-C4-O5 111°; C2-C3-C6-C7 161°; C3-C6-C7-C8 93°, 1.39
3: C1-C2-C3-C4 67°; C2-C3-C4-O5 17°; C2-C3-C6-C7 175°; C3-C6-C7-C8 -76°, 2.32
4: C1-C2-C3-C4 169°; C2-C3-C4-O5 -2°; C2-C3-C6-C7 -58°; C3-C6-C7-C8 -80°, 3.38
5: C1-C2-C3-C4 66°; C2-C3-C4-O5 116°; C2-C3-C6-C7 66°; C3-C6-C7-C8 73°, 3.73

COC(=O)N[C@@H]1CCc2c(ncn2C=O)C1

1: C1-O2-C3-O4 -1°; O2-C3-N5-C6 176°; C3-N5-C6-C7 -71°; C12-N13-C14-O15 0°, 0.00
2: C1-O2-C3-O4 -1°; O2-C3-N5-C6 173°; C3-N5-C6-C7 -75°; C12-N13-C14-O15 1°, 0.53
3: C1-O2-C3-O4 0°; O2-C3-N5-C6 178°; C3-N5-C6-C7 62°; C12-N13-C14-O15 -179°, 3.74
4: C1-O2-C3-O4 1°; O2-C3-N5-C6 -8°; C3-N5-C6-C7 -75°; C12-N13-C14-O15 -178°, 4.28
5: C1-O2-C3-O4 0°; O2-C3-N5-C6 -169°; C3-N5-C6-C7 -158°; C12-N13-C14-O15 1°, 4.47

C=C(CO/C=C/CC#N)OC(F)(F)F

1: C1-C2-C3-O4 -114°; C2-C3-O4-C5 -179°; C3-O4-C5-C6 0°; C5-C6-C7-C8 120°; C1-C2-O10-C11 6°, 0.00
2: C1-C2-C3-O4 -113°; C2-C3-O4-C5 -178°; C3-O4-C5-C6 -1°; C5-C6-C7-C8 1°; C1-C2-O10-C11 6°, 0.07
3: C1-C2-C3-O4 9°; C2-C3-O4-C5 82°; C3-O4-C5-C6 -8°; C5-C6-C7-C8 -120°; C1-C2-O10-C11 4°, 0.47
4: C1-C2-C3-O4 8°; C2-C3-O4-C5 81°; C3-O4-C5-C6 -6°; C5-C6-C7-C8 117°; C1-C2-O10-C11 5°, 0.54
5: C1-C2-C3-O4 116°; C2-C3-O4-C5 -69°; C3-O4-C5-C6 161°; C5-C6-C7-C8 2°; C1-C2-O10-C11 -6°, 0.64